Conformers, calculated (isolated molecules, atoms numbered as in the SMILES, hydrogens last, machine-learned potential, ±0.004 eV)

**C1CC[C@@H]2CC[C@H]3CCNC[C@@]23CC1**

conformer: shape | ΔE (eV)
- 1: C6 on C7 axial; C13 on C12 axial; C4 on C12 equatorial | 0.000
- 2: C6 on C7 axial; C13 on C12 axial; C4 on C12 equatorial | 0.058
- 3: differs in other angles | 0.091
- 4: differs in other angles | 0.222
- 5: differs in other angles | 0.288

**C1CC[C@@H]2CC[C@@H]3CCO[C@@H]3[C@@H]2CC1**

- 1: differs in other angles | 0.000
- 2: C3 on C4 equatorial; C8 on C7 axial; O10 on C11 equatorial; C13 on C12 axial | 0.000
- 3: differs in other angles | 0.049
- 4: differs in other angles | 0.103
- 5: differs in other angles | 0.117